Enthalpies of isomers of C8H11NO (computed, isolated molecules, 298.15 K, machine-learned potential, ±0.8 kJ/mol)

isomer	enthalpy above the lowest of these (kJ/mol)
N#C[C@H]1C=CCC[C@H]1CO	0
N#C[C@H]1C=CCC[C@@H]1CO	0